## Enthalpies of homolysis (computed, isolated molecules, 298.15 K, from a machine-learned potential, ±2 kJ/mol)

### O=[N+]([O-])c1ccc(O)nn1

bond	radicals formed	enthalpy of homolysis (kJ/mol)
C-N	O=[N+][O-] + Oc1cc[c]nn1	276
O-H	[O]c1ccc([N+](=O)[O-])nn1 + hydrogen atom, [H]	432
C-H	O=[N+]([O-])c1c[c]c(O)nn1 + hydrogen atom, [H]	478
C-H	O=[N+]([O-])c1[c]cc(O)nn1 + hydrogen atom, [H]	479
C-O	O=[N+]([O-])c1cc[c]nn1 + hydroxyl radical, [OH]	493

### OCc1ccc(-c2ccccc2)nn1

bond	radicals formed	enthalpy of homolysis (kJ/mol)
C-H	O[CH]c1ccc(-c2ccccc2)nn1 + hydrogen atom, [H]	332
C-O	hydroxyl radical, [OH] + [CH2]c1ccc(-c2ccccc2)nn1	352
C-C	[CH2]O + [c]1ccc(-c2ccccc2)nn1	416
O-H	[O]Cc1ccc(-c2ccccc2)nn1 + hydrogen atom, [H]	445
C-H	OCc1c[c]c(-c2ccccc2)nn1 + hydrogen atom, [H]	463
C-H	OCc1[c]cc(-c2ccccc2)nn1 + hydrogen atom, [H]	466
C-H	OCc1ccc(-c2[c]cccc2)nn1 + hydrogen atom, [H]	466
C-H	OCc1ccc(-c2c[c]ccc2)nn1 + hydrogen atom, [H]	472
C-H	OCc1ccc(-c2cc[c]cc2)nn1 + hydrogen atom, [H]	473
C-C	OCc1cc[c]nn1 + phenyl radical, [c]1ccccc1	486

### OCc1ccc(C(F)(F)F)nn1

bond	radicals formed	enthalpy of homolysis (kJ/mol)
C-H	O[CH]c1ccc(C(F)(F)F)nn1 + hydrogen atom, [H]	330
C-O	hydroxyl radical, [OH] + [CH2]c1ccc(C(F)(F)F)nn1	351
C-C	[CH2]O + FC(F)(F)c1cc[c]nn1	416
C-C	OCc1cc[c]nn1 + F[C](F)F	434
O-H	[O]Cc1ccc(C(F)(F)F)nn1 + hydrogen atom, [H]	443
C-H	OCc1[c]cc(C(F)(F)F)nn1 + hydrogen atom, [H]	470
C-H	OCc1c[c]c(C(F)(F)F)nn1 + hydrogen atom, [H]	473
C-F	OCc1ccc([C](F)F)nn1 + fluorine atom, [F]	496

### OCc1ccc(C2CC2)nn1

bond	radicals formed	enthalpy of homolysis (kJ/mol)
C-H	O[CH]c1ccc(C2CC2)nn1 + hydrogen atom, [H]	335
C-O	hydroxyl radical, [OH] + [CH2]c1ccc(C2CC2)nn1	354
C-C	[CH2]O + [c]1ccc(C2CC2)nn1	415
C-H	OCc1ccc([C]2CC2)nn1 + hydrogen atom, [H]	425
O-H	[O]Cc1ccc(C2CC2)nn1 + hydrogen atom, [H]	445
C-H	OCc1ccc(C2[CH]C2)nn1 + hydrogen atom, [H]	456
C-H	OCc1[c]cc(C2CC2)nn1 + hydrogen atom, [H]	466
C-H	OCc1c[c]c(C2CC2)nn1 + hydrogen atom, [H]	467
C-C	OCc1cc[c]nn1 + [CH]1CC1	472

### OCc1ccc(Cc2ccccc2)nn1

bond	radicals formed	enthalpy of homolysis (kJ/mol)
C-H	O[CH]c1ccc(Cc2ccccc2)nn1 + hydrogen atom, [H]	335
C-H	OCc1ccc([CH]c2ccccc2)nn1 + hydrogen atom, [H]	355
C-O	hydroxyl radical, [OH] + [CH2]c1ccc(Cc2ccccc2)nn1	356
C-C	OCc1cc[c]nn1 + benzyl radical, [CH2]c1ccccc1	377
C-C	[CH2]c1ccc(CO)nn1 + phenyl radical, [c]1ccccc1	390
C-C	[CH2]O + [c]1ccc(Cc2ccccc2)nn1	414
O-H	[O]Cc1ccc(Cc2ccccc2)nn1 + hydrogen atom, [H]	446
C-H	OCc1[c]cc(Cc2ccccc2)nn1 + hydrogen atom, [H]	466
C-H	OCc1c[c]c(Cc2ccccc2)nn1 + hydrogen atom, [H]	468
C-H	OCc1ccc(Cc2[c]cccc2)nn1 + hydrogen atom, [H]	471
C-H	OCc1ccc(Cc2c[c]ccc2)nn1 + hydrogen atom, [H]	471
C-H	OCc1ccc(Cc2cc[c]cc2)nn1 + hydrogen atom, [H]	473

### OCc1ccc(Cl)nn1

bond	radicals formed	enthalpy of homolysis (kJ/mol)
C-H	O[CH]c1ccc(Cl)nn1 + hydrogen atom, [H]	333
C-O	hydroxyl radical, [OH] + [CH2]c1ccc(Cl)nn1	353
C-Cl	OCc1cc[c]nn1 + chlorine atom, [Cl]	389
C-C	[CH2]O + Clc1cc[c]nn1	416
O-H	[O]Cc1ccc(Cl)nn1 + hydrogen atom, [H]	444
C-H	OCc1[c]cc(Cl)nn1 + hydrogen atom, [H]	468
C-H	OCc1c[c]c(Cl)nn1 + hydrogen atom, [H]	474